# Deprotonation enthalpies of C=CC1CC1B(O)O (calculated, isolated molecules, 298.15 K, machine-learned potential, ±1.9 kJ/mol)

ion formed: atom; deprotonation enthalpy (kJ/mol)
C=CC1CC1B([O-])O: O; 1484.6